## Geometry and vibrations (calculated, gas phase, Å, at the energy minimum)

### O=CCOc1cccc(C2CC2)c1, C11H12O2

Frequencies (harmonic, cm-1): 32, 54, 61, 124, 160, 168, 215, 267, 304, 345, 363, 438, 472, 532, 561, 614, 631, 706, 714, 754, 788, 795, 832, 864, 875, 887, 934, 960, 984, 1011, 1052, 1056, 1063, 1076, 1108, 1110, 1133, 1136, 1184, 1197, 1207, 1232, 1266, 1298, 1322, 1353, 1362, 1402, 1409, 1476, 1481, 1487, 1522, 1530, 1632, 1664, 1788, 2944, 3051, 3111, 3146, 3149, 3173, 3181, 3191, 3198, 3219, 3233, 3246
Zero-point energy: 537.3 kJ/mol
Entropy at 298.15 K (vibrations below 60 cm^-1 counted as 60): 453.1 J/(mol K)
Rotational constants (GHz): 2.442, 0.356, 0.331

25
C11H12O2
O 4.95 0.85 -1.02
C 4.10 0.15 -0.53
C 3.31 -0.87 -1.34
O 2.18 -1.33 -0.64
C 1.14 -0.45 -0.51
C 1.14 0.84 -1.00
C 0.01 1.64 -0.80
C -1.10 1.15 -0.12
C -1.09 -0.16 0.38
C -2.26 -0.73 1.11
C -3.11 0.15 1.99
C -3.66 -0.36 0.70
C 0.03 -0.95 0.18
H 3.86 0.17 0.55
H 3.95 -1.74 -1.49
H 3.06 -0.45 -2.32
H 1.98 1.26 -1.54
H -0.00 2.65 -1.18
H -1.96 1.79 0.02
H -2.11 -1.74 1.44
H -3.48 -0.28 2.91
H -2.84 1.19 2.05
H -4.41 -1.14 0.73
H -3.76 0.34 -0.12
H 0.07 -1.97 0.55

### O=Cc1cccc(OCC(=O)O)c1, C9H8O4

Frequencies (harmonic, cm-1): 37, 42, 65, 119, 158, 187, 244, 297, 302, 362, 445, 448, 501, 526, 564, 571, 648, 657, 674, 694, 754, 801, 874, 888, 913, 972, 994, 1014, 1019, 1057, 1101, 1117, 1161, 1176, 1200, 1277, 1305, 1315, 1333, 1370, 1417, 1435, 1480, 1496, 1523, 1646, 1649, 1752, 1846, 2940, 3057, 3124, 3183, 3200, 3212, 3214, 3773
Zero-point energy: 413.5 kJ/mol
Entropy at 298.15 K (vibrations below 60 cm^-1 counted as 60): 447.1 J/(mol K)
Rotational constants (GHz): 1.143, 0.586, 0.428

21
C9H8O4
O -1.78 -0.44 2.79
C -1.06 -1.35 2.43
C -0.31 -1.37 1.15
C 0.46 -2.48 0.83
C 1.17 -2.49 -0.37
C 1.09 -1.41 -1.23
C 0.31 -0.30 -0.90
O 0.29 0.70 -1.83
C -0.46 1.84 -1.55
C 0.19 2.72 -0.50
O 1.26 2.54 -0.00
O -0.61 3.76 -0.22
C -0.40 -0.27 0.29
H -0.92 -2.25 3.06
H 0.51 -3.32 1.52
H 1.78 -3.34 -0.64
H 1.63 -1.40 -2.17
H -0.53 2.41 -2.47
H -1.48 1.60 -1.23
H -0.14 4.30 0.43
H -1.01 0.56 0.61

### O=Cc1cccc(OCC(F)(F)F)c1, C9H7F3O2

Frequencies (harmonic, cm-1): 37, 40, 81, 113, 142, 154, 211, 242, 264, 320, 373, 441, 450, 475, 545, 559, 567, 580, 654, 687, 694, 781, 803, 879, 888, 916, 993, 997, 1005, 1013, 1019, 1100, 1116, 1175, 1195, 1205, 1210, 1287, 1309, 1326, 1329, 1365, 1417, 1465, 1487, 1507, 1525, 1645, 1649, 1753, 2942, 3043, 3101, 3184, 3201, 3214, 3216
Zero-point energy: 388.1 kJ/mol
Entropy at 298.15 K (vibrations below 60 cm^-1 counted as 60): 462.9 J/(mol K)
Rotational constants (GHz): 1.301, 0.327, 0.274

21
C9H7F3O2
O -0.49 2.93 2.17
C -1.10 2.92 1.12
C -1.02 1.83 0.13
C -1.75 1.91 -1.04
C -1.67 0.88 -1.98
C -0.87 -0.22 -1.73
C -0.13 -0.30 -0.54
O 0.62 -1.42 -0.39
C 1.37 -1.53 0.79
C 2.12 -2.84 0.72
F 2.95 -2.89 -0.32
F 2.85 -2.98 1.84
F 1.30 -3.88 0.64
C -0.20 0.72 0.40
H -1.77 3.75 0.84
H -2.37 2.78 -1.23
H -2.23 0.93 -2.90
H -0.79 -1.03 -2.43
H 2.10 -0.72 0.88
H 0.74 -1.55 1.68
H 0.34 0.70 1.33

### O=Cc1cccc(OCF)c1, C8H7FO2

Frequencies (harmonic, cm-1): 57, 93, 114, 181, 219, 232, 299, 374, 437, 443, 523, 573, 618, 673, 696, 784, 812, 887, 931, 934, 1003, 1016, 1020, 1041, 1098, 1132, 1174, 1181, 1206, 1288, 1309, 1330, 1358, 1412, 1452, 1482, 1529, 1537, 1644, 1650, 1759, 2932, 3063, 3162, 3196, 3201, 3210, 3218
Zero-point energy: 355.8 kJ/mol
Entropy at 298.15 K (vibrations below 60 cm^-1 counted as 60): 405.1 J/(mol K)
Rotational constants (GHz): 1.868, 0.723, 0.532

18
C8H7FO2
O 0.16 2.96 2.36
C -0.11 2.42 1.31
C 0.19 1.00 1.01
C 0.83 0.20 1.94
C 1.12 -1.12 1.62
C 0.76 -1.63 0.38
C 0.11 -0.83 -0.54
O -0.20 -1.42 -1.74
C -1.13 -0.79 -2.54
F -0.57 0.28 -3.19
C -0.17 0.50 -0.25
H -0.62 2.97 0.50
H 1.10 0.63 2.90
H 1.62 -1.75 2.34
H 0.97 -2.66 0.12
H -1.98 -0.42 -1.96
H -1.44 -1.51 -3.29
H -0.63 1.16 -0.97

### O=[N+]([O-])COc1cccc([N+](=O)[O-])c1, C7H6N2O5

Frequencies (harmonic, cm-1): 33, 40, 50, 69, 162, 183, 207, 312, 329, 376, 397, 438, 504, 539, 553, 576, 607, 679, 683, 723, 750, 815, 816, 889, 906, 932, 934, 1002, 1017, 1097, 1112, 1119, 1170, 1177, 1268, 1303, 1316, 1359, 1378, 1385, 1407, 1478, 1501, 1523, 1597, 1637, 1642, 1672, 3095, 3180, 3205, 3219, 3235, 3244
Zero-point energy: 363.9 kJ/mol
Entropy at 298.15 K (vibrations below 60 cm^-1 counted as 60): 456.1 J/(mol K)
Rotational constants (GHz): 1.084, 0.481, 0.360

20
C7H6N2O5
O 0.37 -3.49 1.87
N 0.81 -2.72 1.03
O 1.84 -2.09 1.08
C -0.06 -2.58 -0.21
O 0.43 -1.66 -1.09
C 0.23 -0.33 -0.82
C 0.65 0.55 -1.82
C 0.50 1.92 -1.65
C -0.09 2.42 -0.49
C -0.49 1.52 0.48
N -1.11 2.03 1.71
O -1.50 1.21 2.53
O -1.19 3.24 1.84
C -0.35 0.15 0.35
H -0.04 -3.56 -0.68
H -1.06 -2.36 0.17
H 1.10 0.14 -2.71
H 0.83 2.59 -2.42
H -0.22 3.48 -0.33
H -0.67 -0.48 1.16

### O=[N+]([O-])c1cccc(OCCO)c1, C8H9NO4

Frequencies (harmonic, cm-1): 42, 54, 63, 111, 150, 169, 244, 259, 295, 367, 391, 440, 447, 473, 546, 551, 616, 684, 686, 752, 814, 818, 886, 891, 926, 930, 976, 999, 1014, 1073, 1099, 1108, 1129, 1137, 1176, 1239, 1277, 1285, 1312, 1360, 1384, 1391, 1411, 1444, 1479, 1504, 1507, 1526, 1593, 1634, 1671, 3024, 3030, 3083, 3116, 3200, 3214, 3245, 3254, 3833
Zero-point energy: 444.6 kJ/mol
Entropy at 298.15 K (vibrations below 60 cm^-1 counted as 60): 453.9 J/(mol K)
Rotational constants (GHz): 1.597, 0.404, 0.331

22
C8H9NO4
O 3.60 -0.69 -0.04
N 2.98 -1.70 -0.35
O 3.49 -2.76 -0.65
C 1.51 -1.62 -0.36
C 0.78 -2.74 -0.69
C -0.61 -2.64 -0.69
C -1.23 -1.45 -0.36
C -0.46 -0.32 -0.03
O -1.16 0.80 0.28
C -0.42 1.96 0.64
C -1.43 3.05 0.89
O -2.16 3.36 -0.28
C 0.92 -0.40 -0.02
H 1.29 -3.66 -0.94
H -1.21 -3.50 -0.94
H -2.30 -1.36 -0.35
H 0.25 2.24 -0.18
H 0.18 1.77 1.54
H -2.10 2.74 1.70
H -0.91 3.95 1.19
H -2.58 2.55 -0.58
H 1.56 0.43 0.23